Conformers of C#CCN(C)c1ccc(N(C)C(=O)c2c[nH]c(NC(C)=O)n2)s1, computed (gas phase, atoms numbered as in the SMILES, hydrogens last, from a machine-learned potential, ±0.1 kcal/mol)

{"conformer": "1", "shape": "C2-C3-N4-C5 -65°; C3-N4-C6-C7 -141°; C8-C9-N10-C11 8°; C9-N10-C12-O13 -7°; N10-C12-C14-C15 163°; hydrogen bond N16-H···O21 2.04 Å", "delta_e_kcal_per_mol": 0.00}
{"conformer": "2", "shape": "C2-C3-N4-C5 -65°; C3-N4-C6-C7 -138°; C8-C9-N10-C11 8°; C9-N10-C12-O13 -5°; N10-C12-C14-C15 163°; hydrogen bond N16-H···O21 2.05 Å", "delta_e_kcal_per_mol": 0.13}
{"conformer": "3", "shape": "C2-C3-N4-C5 152°; C3-N4-C6-C7 11°; C8-C9-N10-C11 -7°; C9-N10-C12-O13 7°; N10-C12-C14-C15 -164°; hydrogen bond N16-H···O21 2.04 Å", "delta_e_kcal_per_mol": 2.07}
{"conformer": "4", "shape": "C2-C3-N4-C5 -66°; C3-N4-C6-C7 -135°; C8-C9-N10-C11 160°; C9-N10-C12-O13 11°; N10-C12-C14-C15 -160°; hydrogen bond N16-H···O21 2.04 Å", "delta_e_kcal_per_mol": 2.86}
{"conformer": "5", "shape": "C2-C3-N4-C5 -64°; C3-N4-C6-C7 3°; C8-C9-N10-C11 159°; C9-N10-C12-O13 12°; N10-C12-C14-C15 -160°; hydrogen bond N16-H···O21 2.04 Å", "delta_e_kcal_per_mol": 3.07}